Conformers (calculated, gas phase, atoms numbered as in the SMILES, hydrogens last, ±0.4 kJ/mol)

**c1cnc2c(c1)C[C@@H](/N=N/c1cnnc3ccccc13)NC2**

conformer  shape                                   ΔE (kJ/mol)
1          C7-C8-N9-N10 135°; N9-N10-C11-C12 26°   0.00
2          C7-C8-N9-N10 -93°; N9-N10-C11-C12 -30°  2.94
3          C7-C8-N9-N10 -82°; N9-N10-C11-C12 -23°  3.32
4          C7-C8-N9-N10 -103°; N9-N10-C11-C12 22°  3.89
5          C7-C8-N9-N10 -64°; N9-N10-C11-C12 34°   4.96

**c1cnc2c(c1)C[C@@H]1CC[C@H]21**

conformer  shape                    ΔE (kJ/mol)
1          differs in other angles  0.00
2          differs in other angles  8.53

**c1cnc2c(c1)C[C@@H]1OCC[C@@H](CO[C@@H]3CCCN3)[C@@H]1O2**

conformer  shape                                                                                                                                                              ΔE (kJ/mol)
1          C11-C12-C13-O14 62°; C12-C13-O14-C15 178°; C13-O14-C15-C16 -82°; C7 on C8 equatorial; C13 on C12 axial; O21 on C20 axial                                           0.00
2          C11-C12-C13-O14 61°; C12-C13-O14-C15 163°; C13-O14-C15-C16 -78°; C7 on C8 axial; C13 on C12 equatorial; O21 on C20 equatorial                                      0.76
3          C11-C12-C13-O14 -162°; C12-C13-O14-C15 -149°; C13-O14-C15-C16 -89°; C7 on C8 axial; C13 on C12 equatorial; O21 on C20 equatorial; hydrogen bond N19-H···N3 2.25 Å  2.87
4          C11-C12-C13-O14 -61°; C12-C13-O14-C15 -177°; C13-O14-C15-C16 -81°; C7 on C8 axial; C13 on C12 equatorial; O21 on C20 equatorial                                    4.64

**c1cnc2c(c1)C[C@@H]2C[C@@H]1CCCOC1**

conformer  shape                                                         ΔE (kJ/mol)
1          C7-C8-C9-C10 71°; C8-C9-C10-C11 -169°; C9 on C10 equatorial   0.00
2          C7-C8-C9-C10 174°; C8-C9-C10-C11 -171°; C9 on C10 equatorial  1.59
3          C7-C8-C9-C10 -59°; C8-C9-C10-C11 -93°; C9 on C10 equatorial   3.69
4          C7-C8-C9-C10 85°; C8-C9-C10-C11 66°; C9 on C10 equatorial     4.61
5          C7-C8-C9-C10 -175°; C8-C9-C10-C11 77°; C9 on C10 equatorial   5.50